Distorted molecules, calculated positions (Å), relaxed positions (Å), forces (eV/Å, ±0.009) and work on the way back, half of force times distance (eV). Atoms in the order of the SMILES, hydrogens last

O=C(O)C/C=C/C=C\C=C/c1ccc(Cl)cc1:

{"atoms": ["O", "C", "O", "C", "C", "C", "C", "C", "C", "C", "C", "C", "C", "C", "Cl", "C", "C", "H", "H", "H", "H", "H", "H", "H", "H", "H", "H", "H", "H", "H"],
 "positions": [[0.59, 0.26, -5.97], [1.14, 1.25, -5.55], [2.17, 1.83, -6.19], [0.78, 2.0, -4.3], [-0.13, 1.22, -3.4], [0.09, 1.06, -2.09], [-0.8, 0.31, -1.23], [-0.66, 0.12, 0.1], [0.39, 0.69, 0.92], [0.64, 0.4, 2.21], [0.0, -0.63, 3.03], [-0.23, -0.38, 4.39], [-0.81, -1.34, 5.11], [-1.19, -2.55, 4.68], [-1.93, -3.73, 5.7], [-0.95, -2.85, 3.34], [-0.36, -1.89, 2.53], [2.32, 1.32, -7.0], [1.69, 2.3, -3.79], [0.3, 2.92, -4.64], [-1.0, 0.77, -3.86], [0.98, 1.5, -1.65], [-1.66, -0.14, -1.72], [-1.41, -0.48, 0.6], [0.99, 1.48, 0.47], [1.39, 1.0, 2.72], [0.06, 0.58, 4.8], [-1.01, -1.11, 6.26], [-1.22, -3.82, 2.95], [-0.14, -2.14, 1.5]],
 "relaxed_positions": [[0.59, 0.26, -5.97], [1.14, 1.25, -5.55], [2.17, 1.83, -6.19], [0.78, 2.0, -4.3], [-0.13, 1.22, -3.4], [0.09, 1.06, -2.09], [-0.8, 0.31, -1.23], [-0.66, 0.12, 0.1], [0.39, 0.69, 0.92], [0.64, 0.4, 2.21], [0.0, -0.63, 3.03], [-0.23, -0.38, 4.39], [-0.83, -1.32, 5.21], [-1.19, -2.55, 4.68], [-1.93, -3.73, 5.7], [-0.95, -2.85, 3.34], [-0.36, -1.89, 2.53], [2.32, 1.32, -7.0], [1.69, 2.3, -3.79], [0.3, 2.92, -4.64], [-1.0, 0.77, -3.86], [0.98, 1.5, -1.65], [-1.66, -0.14, -1.72], [-1.41, -0.48, 0.6], [0.99, 1.48, 0.47], [1.39, 1.0, 2.72], [0.06, 0.58, 4.8], [-1.01, -1.11, 6.26], [-1.22, -3.82, 2.95], [-0.14, -2.14, 1.5]],
 "forces": [[-0.01, -0.03, -0.02], [0.02, 0.06, 0.04], [-0.01, -0.02, -0.01], [0.0, -0.01, -0.03], [-0.04, -0.02, -0.01], [0.02, 0.01, 0.01], [0.0, 0.0, 0.0], [0.03, 0.01, 0.01], [-0.03, -0.01, -0.04], [0.01, -0.03, -0.02], [0.17, 0.24, -0.31], [1.01, 1.13, -2.1], [-1.22, 1.24, 6.7], [-0.34, -1.84, -1.6], [0.09, 0.25, 0.02], [-0.07, -0.34, -0.25], [0.0, -0.02, -0.02], [0.0, 0.01, 0.01], [0.01, 0.0, 0.0], [0.0, 0.0, 0.0], [0.02, 0.01, 0.01], [0.0, 0.0, 0.0], [-0.01, 0.0, 0.0], [0.0, 0.0, 0.0], [0.0, 0.01, 0.0], [0.0, 0.0, 0.0], [-0.09, -0.14, 0.13], [0.42, -0.5, -2.46], [0.02, -0.01, -0.06], [0.0, 0.0, 0.01]],
 "work": [[0.0], [0.0], [0.0], [0.0], [0.0], [0.0], [0.0], [0.0], [0.0], [0.0], [0.0], [0.0], [0.36], [0.0], [0.0], [0.0], [0.0], [0.0], [0.0], [0.0], [0.0], [0.0], [0.0], [0.0], [0.0], [0.0], [0.0], [0.0], [0.0], [0.0]]}

Sum of the work: 0.36 eV. Energy above the relaxed shape: 0.39 eV

C=CO[C@H](/C=C\NC(C)=O)C(=O)OC:

{"atoms": ["C", "C", "O", "C", "C", "C", "N", "C", "C", "O", "C", "O", "O", "C", "H", "H", "H", "H", "H", "H", "H", "H", "H", "H", "H", "H", "H"],
 "positions": [[2.61, 2.14, 0.77], [1.45, 2.06, 1.42], [0.22, 1.61, 0.8], [0.22, 1.29, -0.55], [-1.16, 1.19, -1.02], [-2.14, 0.35, -0.52], [-1.82, -0.54, 0.45], [-2.76, -1.44, 0.95], [-2.27, -2.31, 2.07], [-3.93, -1.4, 0.52], [1.09, 0.11, -0.8], [1.05, -0.87, -0.03], [1.59, 0.15, -2.04], [2.35, -1.07, -2.33], [3.34, 2.6, 1.42], [2.7, 2.07, -0.24], [1.25, 2.23, 2.49], [0.73, 2.2, -1.09], [-1.51, 1.83, -1.92], [-3.1, 0.26, -0.89], [-0.88, -0.54, 0.79], [-2.02, -3.27, 1.59], [-3.16, -2.46, 2.71], [-1.53, -1.92, 2.58], [2.73, -0.97, -3.34], [1.57, -1.91, -2.32], [3.09, -1.3, -1.57]],
 "relaxed_positions": [[2.55, 2.2, 0.81], [1.37, 2.04, 1.4], [0.19, 1.65, 0.83], [0.24, 1.37, -0.56], [-1.16, 1.19, -1.07], [-2.05, 0.34, -0.55], [-1.81, -0.54, 0.5], [-2.78, -1.38, 0.97], [-2.31, -2.34, 2.03], [-3.92, -1.37, 0.55], [1.04, 0.09, -0.79], [1.05, -0.84, -0.04], [1.66, 0.13, -1.97], [2.35, -1.09, -2.31], [3.38, 2.52, 1.41], [2.73, 2.01, -0.24], [1.22, 2.23, 2.45], [0.73, 2.19, -1.09], [-1.47, 1.82, -1.89], [-3.06, 0.28, -0.93], [-0.87, -0.61, 0.86], [-2.03, -3.27, 1.56], [-3.13, -2.54, 2.72], [-1.45, -1.96, 2.58], [2.77, -0.91, -3.29], [1.65, -1.91, -2.34], [3.12, -1.3, -1.59]],
 "forces": [[-0.68, 1.2, 3.27], [-2.47, -1.44, -1.39], [1.19, 0.79, 2.89], [2.15, 3.51, -0.96], [-3.3, -0.09, -1.91], [3.78, 1.3, -0.7], [-0.67, -1.36, 1.28], [-1.75, 1.75, -1.18], [-4.51, -2.12, -2.59], [2.36, -0.58, 1.0], [-1.81, -2.7, 0.74], [1.06, 1.85, -1.81], [1.29, -0.88, 0.92], [-1.97, -1.29, -0.01], [0.62, -0.21, -0.46], [0.5, -0.38, -2.26], [0.26, -0.07, -0.78], [-0.88, -1.44, 0.46], [0.84, -0.97, 1.68], [-1.75, 0.15, -0.68], [0.12, -0.18, 0.16], [0.17, 0.07, 0.42], [0.46, -0.17, -0.13], [3.66, 1.73, 2.25], [0.23, 0.22, 0.04], [1.19, 0.95, -0.04], [-0.09, 0.37, -0.25]],
 "work": [[0.12], [0.13], [0.04], [0.17], [0.05], [0.17], [0.03], [0.06], [0.17], [0.02], [0.08], [0.04], [0.09], [0.01], [0.02], [0.02], [0.01], [0.01], [0.05], [-0.02], [0.01], [-0.01], [0.01], [0.11], [0.01], [0.05], [0.0]]}

Sum of the work: 1.45 eV. Energy above the relaxed shape: 1.40 eV

CC(=O)c1ccco1:

{"atoms": ["C", "C", "O", "C", "C", "C", "C", "O", "H", "H", "H", "H", "H", "H"],
 "positions": [[-0.32, 1.8, -1.22], [-0.11, 1.43, 0.14], [-0.14, 2.24, 1.15], [0.03, 0.08, 0.34], [0.2, -0.66, 1.53], [0.42, -2.0, 1.11], [0.18, -2.06, -0.37], [0.07, -0.94, -0.68], [-0.29, 3.04, -1.48], [-1.26, 1.38, -1.88], [0.46, 1.5, -2.0], [0.26, -0.33, 2.41], [0.51, -2.98, 1.74], [0.08, -2.88, -0.98]],
 "relaxed_positions": [[-0.33, 1.9, -1.32], [-0.14, 1.46, 0.1], [-0.12, 2.24, 1.04], [0.03, 0.03, 0.34], [0.22, -0.68, 1.49], [0.32, -2.05, 1.11], [0.19, -2.07, -0.25], [0.02, -0.82, -0.73], [-0.43, 2.99, -1.35], [-1.22, 1.44, -1.74], [0.51, 1.59, -1.93], [0.27, -0.26, 2.48], [0.47, -2.9, 1.74], [0.2, -2.86, -0.97]],
 "forces": [[-1.12, 4.25, -7.14], [-0.67, 3.25, 3.06], [0.2, -2.5, -3.19], [0.84, -5.26, 2.34], [0.39, -3.81, -8.84], [-1.22, -3.28, -0.3], [2.36, -6.28, 10.19], [-2.16, 12.78, -5.6], [-0.42, -3.39, 1.33], [1.75, 0.86, 2.43], [-0.25, -0.18, 1.54], [0.37, 2.76, 6.89], [-0.05, 2.31, -1.08], [-0.01, -1.53, -1.64]],
 "work": [[0.58], [0.0], [0.18], [0.13], [0.22], [0.14], [0.65], [0.96], [0.2], [0.23], [0.04], [0.34], [0.09], [-0.02]]}

Sum of the work: 3.74 eV. Energy above the relaxed shape: 3.74 eV